Proton affinities, computed (isolated molecules, 298.15 K, from a machine-learned potential, ±0.02 eV):

CC(C)(C)c1cccc(OCO)c1:

ion formed: atom; proton affinity (eV)
CC(C)(C)c1cccc([OH+]CO)c1: O; 8.262

CC(C)(C)c1cccc(OC[N+](=O)[O-])c1:

CC(C)(C)c1cccc([OH+]C[N+](=O)[O-])c1: O; 7.863

CC(C)COc1cccc(Br)c1:

CC(C)C[OH+]c1cccc(Br)c1: O; 8.233

CC(C)COc1cccc(C#N)c1:

CC(C)COc1cccc(C#[NH+])c1: N; 8.552
CC(C)C[OH+]c1cccc(C#N)c1: O; 7.995

CC(C)COc1cccc(C(C)(C)C)c1:

CC(C)C[OH+]c1cccc(C(C)(C)C)c1: O; 8.539

CC(C)COc1cccc(C(C)C)c1:

CC(C)C[OH+]c1cccc(C(C)C)c1: O; 8.513

CC(C)COc1cccc(C(F)(F)F)c1:

CC(C)C[OH+]c1cccc(C(F)(F)F)c1: O; 8.122

CC(C)COc1cccc(CN)c1:

CC(C)COc1cccc(C[NH3+])c1: N; 9.685
CC(C)C[OH+]c1cccc(CN)c1: O; 8.587

CC(C)COc1cccc(N)c1:

CC(C)COc1cccc([NH3+])c1: N; 9.272
CC(C)C[OH+]c1cccc(N)c1: O; 8.565

CC(C)COc1cccc(S(C)(=O)=O)c1:

CC(C)COc1cccc(S(C)(=O)=[OH+])c1: O; 8.698
CC(C)C[OH+]c1cccc(S(C)(=O)=O)c1: O; 8.114

CC(C)COc1cccc([N+](=O)[O-])c1:

CC(C)C[OH+]c1cccc([N+](=O)[O-])c1: O; 7.980

CC(C)COc1ccccc1:

CC(C)C[OH+]c1ccccc1: O; 8.408